**Conformers, computed (gas phase, atoms numbered as in the SMILES, hydrogens last, ±0.1 kcal/mol)**

N#CNC(=O)NC(F)F:

{"conformer": "1", "shape": "C2-N3-C4-O5 -180°; N3-C4-N6-C7 -180°; C4-N6-C7-F8 121°", "energy_above_the_lowest_kcal_per_mol": 0.00}
{"conformer": "2", "shape": "C2-N3-C4-O5 2°; N3-C4-N6-C7 -175°; C4-N6-C7-F8 102°", "energy_above_the_lowest_kcal_per_mol": 3.94}
{"conformer": "3", "shape": "C2-N3-C4-O5 179°; N3-C4-N6-C7 178°; C4-N6-C7-F8 -59°", "energy_above_the_lowest_kcal_per_mol": 3.94}
{"conformer": "4", "shape": "C2-N3-C4-O5 1°; N3-C4-N6-C7 24°; C4-N6-C7-F8 53°", "energy_above_the_lowest_kcal_per_mol": 4.22}

N#CNC(=O)NC1CCC1:

{"conformer": "1", "shape": "C2-N3-C4-O5 178°; N3-C4-N6-C7 -180°; C4-N6-C7-C8 -134°", "energy_above_the_lowest_kcal_per_mol": 0.00}
{"conformer": "2", "shape": "C2-N3-C4-O5 179°; N3-C4-N6-C7 180°; C4-N6-C7-C8 -54°", "energy_above_the_lowest_kcal_per_mol": 0.72}
{"conformer": "3", "shape": "C2-N3-C4-O5 178°; N3-C4-N6-C7 177°; C4-N6-C7-C8 75°", "energy_above_the_lowest_kcal_per_mol": 1.85}
{"conformer": "4", "shape": "C2-N3-C4-O5 145°; N3-C4-N6-C7 -20°; C4-N6-C7-C8 117°", "energy_above_the_lowest_kcal_per_mol": 3.70}
{"conformer": "5", "shape": "C2-N3-C4-O5 2°; N3-C4-N6-C7 -174°; C4-N6-C7-C8 85°", "energy_above_the_lowest_kcal_per_mol": 4.49}

N#CNC(=O)NCC(=O)O:

{"conformer": "1", "shape": "C2-N3-C4-O5 -179°; N3-C4-N6-C7 -179°; C4-N6-C7-C8 180°; N6-C7-C8-O9 0°; C7-C8-O10-H15 -180°", "energy_above_the_lowest_kcal_per_mol": 0.00}
{"conformer": "2", "shape": "C2-N3-C4-O5 179°; N3-C4-N6-C7 169°; C4-N6-C7-C8 -75°; N6-C7-C8-O9 -6°; C7-C8-O10-H15 180°", "energy_above_the_lowest_kcal_per_mol": 0.32}
{"conformer": "3", "shape": "C2-N3-C4-O5 177°; N3-C4-N6-C7 172°; C4-N6-C7-C8 -76°; N6-C7-C8-O9 175°; C7-C8-O10-H15 180°", "energy_above_the_lowest_kcal_per_mol": 1.65}
{"conformer": "4", "shape": "C2-N3-C4-O5 177°; N3-C4-N6-C7 174°; C4-N6-C7-C8 78°; N6-C7-C8-O9 121°; C7-C8-O10-H15 0°; hydrogen bond O10-H···O5 1.81 Å", "energy_above_the_lowest_kcal_per_mol": 2.24}
{"conformer": "5", "shape": "C2-N3-C4-O5 -2°; N3-C4-N6-C7 178°; C4-N6-C7-C8 -179°; N6-C7-C8-O9 1°; C7-C8-O10-H15 -180°", "energy_above_the_lowest_kcal_per_mol": 3.31}

N#CNC(=O)NO:

{"conformer": "1", "shape": "C2-N3-C4-O5 2°; N3-C4-N6-O7 23°; C4-N6-O7-H10 -126°", "energy_above_the_lowest_kcal_per_mol": 0.00}
{"conformer": "2", "shape": "C2-N3-C4-O5 156°; N3-C4-N6-O7 -39°; C4-N6-O7-H10 112°", "energy_above_the_lowest_kcal_per_mol": 0.78}
{"conformer": "3", "shape": "C2-N3-C4-O5 -178°; N3-C4-N6-O7 -170°; C4-N6-O7-H10 -5°; hydrogen bond O7-H···O5 2.00 Å", "energy_above_the_lowest_kcal_per_mol": 0.92}
{"conformer": "4", "shape": "C2-N3-C4-O5 0°; N3-C4-N6-O7 175°; C4-N6-O7-H10 -3°; hydrogen bond O7-H···O5 1.99 Å", "energy_above_the_lowest_kcal_per_mol": 3.52}

N#CNC(=O)NOc1ccccc1:

{"conformer": "1", "shape": "C2-N3-C4-O5 -1°; N3-C4-N6-O7 -24°; C4-N6-O7-C8 121°; N6-O7-C8-C9 175°", "energy_above_the_lowest_kcal_per_mol": 0.00}
{"conformer": "2", "shape": "C2-N3-C4-O5 163°; N3-C4-N6-O7 -34°; C4-N6-O7-C8 133°; N6-O7-C8-C9 -178°", "energy_above_the_lowest_kcal_per_mol": 1.84}
{"conformer": "3", "shape": "C2-N3-C4-O5 -177°; N3-C4-N6-O7 -162°; C4-N6-O7-C8 -103°; N6-O7-C8-C9 175°", "energy_above_the_lowest_kcal_per_mol": 2.07}

N#CNC(=O)N[N+](=O)[O-]:

{"conformer": "1", "shape": "C2-N3-C4-O5 0°; N3-C4-N6-N7 -1°; C4-N6-N7-O8 1°; hydrogen bond N3-H···O8 1.89 Å", "energy_above_the_lowest_kcal_per_mol": 0.00}
{"conformer": "2", "shape": "C2-N3-C4-O5 180°; N3-C4-N6-N7 171°; C4-N6-N7-O8 34°", "energy_above_the_lowest_kcal_per_mol": 4.74}
{"conformer": "3", "shape": "C2-N3-C4-O5 -160°; N3-C4-N6-N7 60°; C4-N6-N7-O8 -22°", "energy_above_the_lowest_kcal_per_mol": 5.11}